Calculated bond strengths (isolated molecules, 298.15 K, ±0.03 eV)

**C#CC(C)(C)CC**

bond: radicals formed; bond dissociation enthalpy (eV)
- C-C: C#C[C](C)C + [CH2]C; 3.277
- C-C: C#C[C](C)CC + [CH3]; 3.321
- C-C: C#CC([CH2])(C)C + [CH3]; 3.941
- C-H: C#CC(C)(C)[CH]C + [H]; 4.334
- C-H: C#CC(C)(C)C[CH2] + [H]; 4.384
- C-H: C#CC([CH2])(C)CC + [H]; 4.457
- C-C: [C]#C + CC[C](C)C; 5.315
- C-H: [C]#CC(C)(C)CC + [H]; 5.766

**c1coc(-n2ccnn2)c1**

- C-N: [c]1ccco1 + C1=CN=N[N]1; 4.941
- C-H: [c]1cn(-c2ccco2)nn1 + [H]; 5.209
- C-H: [c]1coc(-n2ccnn2)c1 + [H]; 5.219
- C-H: [c]1ccc(-n2ccnn2)o1 + [H]; 5.259
- C-H: [c]1cnnn1-c1ccco1 + [H]; 5.304
- C-H: [c]1ccoc1-n1ccnn1 + [H]; 5.307

**COCC=CC(=O)OCc1ccc(C)cc1**

- C-O: C[O] + [CH2]C=CC(=O)OCc1ccc(C)cc1; 3.053
- C-O: COCC=CC([O])=O + [CH2]c1ccc(C)cc1; 3.308
- C-H: CO[CH]C=CC(=O)OCc1ccc(C)cc1 + [H]; 3.366
- C-O: [CH3] + Cc1ccc(COC(=O)C=CC[O])cc1; 3.650
- C-H: COCC=CC(=O)O[CH]c1ccc(C)cc1 + [H]; 3.772
- C-H: [CH2]c1ccc(COC(=O)C=CCOC)cc1 + [H]; 3.876
- C-H: [CH2]OCC=CC(=O)OCc1ccc(C)cc1 + [H]; 4.193
- C-C: [CH2]OC + [CH]=CC(=O)OCc1ccc(C)cc1; 4.315
- C-O: COCC=C[C]=O + Cc1ccc(C[O])cc1; 4.322
- C-C: [CH2]OC(=O)C=CCOC + Cc1cc[c]cc1; 4.410
- C-C: COCC=CC(=O)OCc1cc[c]cc1 + [CH3]; 4.478
- C-C: [CH]=CCOC + Cc1ccc(CO[C]=O)cc1; 4.607
- C-H: COC[C]=CC(=O)OCc1ccc(C)cc1 + [H]; 4.814
- C-H: COCC=CC(=O)OCc1c[c]c(C)cc1 + [H]; 4.879
- C-H: COCC=CC(=O)OCc1[c]cc(C)cc1 + [H]; 4.883
- C-H: COCC=[C]C(=O)OCc1ccc(C)cc1 + [H]; 4.914

**C(=CC1CC1c1cccs1)c1ccncc1**

- C-H: C(=Cc1ccncc1)[C]1CC1c1cccs1 + [H]; 3.969
- C-H: C(=CC1C[C]1c1cccs1)c1ccncc1 + [H]; 4.120
- C-H: [C](=CC1CC1c1cccs1)c1ccncc1 + [H]; 4.584
- C-H: [C](=Cc1ccncc1)C1CC1c1cccs1 + [H]; 4.649
- C-H: [c]1cc(C=CC2CC2c2cccs2)ccn1 + [H]; 4.702
- C-H: [CH]1C(C=Cc2ccncc2)C1c1cccs1 + [H]; 4.767
- C-C: [CH]=Cc1ccncc1 + [CH]1CC1c1cccs1; 4.869
- C-H: [c]1cnccc1C=CC1CC1c1cccs1 + [H]; 4.962
- C-H: [c]1csc(C2CC2C=Cc2ccncc2)c1 + [H]; 5.055
- C-H: [c]1ccsc1C1CC1C=Cc1ccncc1 + [H]; 5.058
- C-H: [c]1ccc(C2CC2C=Cc2ccncc2)s1 + [H]; 5.113
- C-C: [CH]=CC1CC1c1cccs1 + [c]1ccncc1; 5.135
- C-C: [CH]1CC1C=Cc1ccncc1 + [c]1cccs1; 5.173

**CC(=O)Nc1ccc2cc(N(C)C)oc2c1**

- C-N: C[N]c1cc2ccc(NC(C)=O)cc2o1 + [CH3]; 2.661
- C-N: C[C]=O + CN(C)c1cc2ccc([NH])cc2o1; 3.443
- C-C: [CH3] + CN(C)c1cc2ccc(N[C]=O)cc2o1; 3.798
- N-H: CC(=O)[N]c1ccc2cc(N(C)C)oc2c1 + [H]; 3.948
- C-H: [CH2]N(C)c1cc2ccc(NC(C)=O)cc2o1 + [H]; 3.995
- C-H: [CH2]C(=O)Nc1ccc2cc(N(C)C)oc2c1 + [H]; 4.233
- C-N: CC(=O)Nc1ccc2c[c]oc2c1 + C[N]C; 4.606
- C-N: CC([NH])=O + CN(C)c1cc2cc[c]cc2o1; 4.761
- C-H: CC(=O)Nc1[c]cc2cc(N(C)C)oc2c1 + [H]; 4.911
- C-H: CC(=O)Nc1c[c]c2cc(N(C)C)oc2c1 + [H]; 4.918
- C-H: CC(=O)Nc1[c]c2oc(N(C)C)cc2cc1 + [H]; 5.002
- C-H: CC(=O)Nc1ccc2[c]c(N(C)C)oc2c1 + [H]; 5.226

**CC(C)(C)c1c[nH]c2cc(CN)ccc12**

- C-N: [CH2]c1ccc2c(C(C)(C)C)c[nH]c2c1 + [NH2]; 3.140
- C-C: [CH3] + C[C](C)c1c[nH]c2cc(CN)ccc12; 3.336
- C-H: CC(C)(C)c1c[nH]c2cc([CH]N)ccc12 + [H]; 3.478
- N-H: CC(C)(C)C1=C[N]c2cc(CN)ccc21 + [H]; 3.902
- C-C: CC(C)(C)c1c[nH]c2c[c]ccc12 + [CH2]N; 4.139
- N-H: CC(C)(C)c1c[nH]c2cc(C[NH])ccc12 + [H]; 4.350
- C-H: [CH2]C(C)(C)c1c[nH]c2cc(CN)ccc12 + [H]; 4.420
- C-C: C[C](C)C + NCc1ccc2[c]c[nH]c2c1; 4.615
- C-H: CC(C)(C)c1c[nH]c2cc(CN)c[c]c12 + [H]; 4.842
- C-H: CC(C)(C)c1c[nH]c2cc(CN)[c]cc12 + [H]; 4.886
- C-H: CC(C)(C)c1c[nH]c2[c]c(CN)ccc12 + [H]; 4.908
- C-H: CC(C)(C)c1[c][nH]c2cc(CN)ccc12 + [H]; 5.139

**COCc1ccc(CCO)s1**

- C-O: C[O] + [CH2]c1ccc(CCO)s1; 3.041
- C-C: [CH2]c1ccc(COC)s1 + [CH2]O; 3.166
- C-H: CO[CH]c1ccc(CCO)s1 + [H]; 3.666
- C-O: [CH3] + [O]Cc1ccc(CCO)s1; 3.689
- C-H: COCc1ccc([CH]CO)s1 + [H]; 3.843
- C-H: COCc1ccc(C[CH]O)s1 + [H]; 4.141
- C-O: [CH2]Cc1ccc(COC)s1 + [OH]; 4.156
- C-H: [CH2]OCc1ccc(CCO)s1 + [H]; 4.195
- C-C: [CH2]OC + OCCc1cc[c]s1; 4.517
- O-H: COCc1ccc(CC[O])s1 + [H]; 4.617
- C-C: COCc1cc[c]s1 + [CH2]CO; 4.736
- C-H: COCc1[c]cc(CCO)s1 + [H]; 5.001
- C-H: COCc1c[c]c(CCO)s1 + [H]; 5.005